Conformers (calculated, gas phase, atoms numbered as in the SMILES, hydrogens last, machine-learned potential, ±0.4 kJ/mol):

**COC(=O)CNC(=O)CC(C)=O**

| conformer | shape | energy above the lowest (kJ/mol) |
| --- | --- | --- |
| 1 | C1-O2-C3-O4 1°; O2-C3-C5-N6 172°; C3-C5-N6-C7 -66°; C5-N6-C7-O8 -18°; N6-C7-C9-C10 -57°; hydrogen bond N6-H···O12 2.20 Å | 0.00 |
| 2 | C1-O2-C3-O4 1°; O2-C3-C5-N6 177°; C3-C5-N6-C7 -70°; C5-N6-C7-O8 -17°; N6-C7-C9-C10 -58°; hydrogen bond N6-H···O12 2.17 Å | 0.15 |
| 3 | C1-O2-C3-O4 0°; O2-C3-C5-N6 -178°; C3-C5-N6-C7 -179°; C5-N6-C7-O8 -3°; N6-C7-C9-C10 -36°; hydrogen bond N6-H···O12 2.02 Å | 2.59 |
| 4 | C1-O2-C3-O4 0°; O2-C3-C5-N6 180°; C3-C5-N6-C7 178°; C5-N6-C7-O8 -2°; N6-C7-C9-C10 -105° | 3.05 |
| 5 | C1-O2-C3-O4 -2°; O2-C3-C5-N6 -5°; C3-C5-N6-C7 -73°; C5-N6-C7-O8 -12°; N6-C7-C9-C10 -57°; hydrogen bond N6-H···O12 2.14 Å | 5.77 |

**CC(=O)N[C@H]1C[C@H](S)CO1**

| conformer | shape | energy above the lowest (kJ/mol) |
| --- | --- | --- |
| 1 | C1-C2-N4-C5 -170°; C2-N4-C5-C6 -60°; C6-C7-S8-H19 -68° | 0.00 |
| 2 | C1-C2-N4-C5 170°; C2-N4-C5-C6 80°; C6-C7-S8-H19 -56° | 0.04 |
| 3 | C1-C2-N4-C5 169°; C2-N4-C5-C6 81°; C6-C7-S8-H19 177° | 1.08 |
| 4 | C1-C2-N4-C5 -170°; C2-N4-C5-C6 -61°; C6-C7-S8-H19 -170° | 2.31 |
| 5 | C1-C2-N4-C5 -169°; C2-N4-C5-C6 -50°; C6-C7-S8-H19 79° | 3.13 |

**CC(=O)N[C@H]1C[C@@H](S)CO1**

| conformer | shape | energy above the lowest (kJ/mol) |
| --- | --- | --- |
| 1 | C1-C2-N4-C5 -177°; C2-N4-C5-C6 -47°; C6-C7-S8-H19 58° | 0.00 |
| 2 | C1-C2-N4-C5 -178°; C2-N4-C5-C6 79°; C6-C7-S8-H19 179° | 4.57 |
| 3 | C1-C2-N4-C5 170°; C2-N4-C5-C6 70°; C6-C7-S8-H19 53° | 6.37 |
| 4 | C1-C2-N4-C5 170°; C2-N4-C5-C6 69°; C6-C7-S8-H19 -175° | 6.51 |
| 5 | C1-C2-N4-C5 170°; C2-N4-C5-C6 78°; C6-C7-S8-H19 44° | 6.98 |

**C#C[C@H]1C[C@H](C=O)[C@H](OC)[C@@](CCO)(CC(=O)OC)[C@@H](C(=O)O)O1**

| conformer | shape | energy above the lowest (kJ/mol) |
| --- | --- | --- |
| 1 | C4-C5-C6-O7 -9°; C5-C8-O9-C10 88°; C8-C11-C12-C13 58°; C11-C12-C13-O14 -82°; C12-C13-O14-H39 72°; hydrogen bond O14-H···O9 1.82 Å | 0.00 |
| 2 | C4-C5-C6-O7 5°; C5-C8-O9-C10 75°; C8-C11-C12-C13 -62°; C11-C12-C13-O14 -55°; C12-C13-O14-H39 -49°; hydrogen bond O14-H···O22 2.08 Å; hydrogen bond O23-H···O24 1.88 Å | 2.64 |
| 3 | C4-C5-C6-O7 -115°; C5-C8-O9-C10 116°; C8-C11-C12-C13 68°; C11-C12-C13-O14 -172°; C12-C13-O14-H39 -57°; hydrogen bond O23-H···O24 1.83 Å | 3.15 |
| 4 | C4-C5-C6-O7 9°; C5-C8-O9-C10 70°; C8-C11-C12-C13 52°; C11-C12-C13-O14 171°; C12-C13-O14-H39 53°; hydrogen bond O23-H···O24 1.92 Å | 12.41 |
| 5 | C4-C5-C6-O7 -7°; C5-C8-O9-C10 85°; C8-C11-C12-C13 60°; C11-C12-C13-O14 -85°; C12-C13-O14-H39 73°; hydrogen bond O14-H···O9 1.86 Å | 19.58 |

**C#C[C@H]1C[C@H](C=O)[C@@H](OC)[C@@](CCO)(CC(=O)OC)[C@H](C(=O)O)O1**

| conformer | shape | energy above the lowest (kJ/mol) |
| --- | --- | --- |
| 1 | C4-C5-C6-O7 103°; C5-C8-O9-C10 -71°; C8-C11-C12-C13 73°; C11-C12-C13-O14 -69°; C12-C13-O14-H39 93°; hydrogen bond O14-H···O17 1.92 Å | 0.00 |
| 2 | C4-C5-C6-O7 6°; C5-C8-O9-C10 -78°; C8-C11-C12-C13 37°; C11-C12-C13-O14 50°; C12-C13-O14-H39 49° | 8.13 |
| 3 | C4-C5-C6-O7 -12°; C5-C8-O9-C10 -112°; C8-C11-C12-C13 173°; C11-C12-C13-O14 69°; C12-C13-O14-H39 176° | 10.72 |
| 4 | C4-C5-C6-O7 -14°; C5-C8-O9-C10 -112°; C8-C11-C12-C13 -172°; C11-C12-C13-O14 -170°; C12-C13-O14-H39 63° | 13.86 |
| 5 | C4-C5-C6-O7 119°; C5-C8-O9-C10 -115°; C8-C11-C12-C13 81°; C11-C12-C13-O14 78°; C12-C13-O14-H39 -168° | 19.69 |

**C#C[C@H]1C[C@H](C=O)[C@@H](OC)[C@@](CCO)(CC(=O)OC)[C@@H](C(=O)O)O1**

| conformer | shape | energy above the lowest (kJ/mol) |
| --- | --- | --- |
| 1 | C4-C5-C6-O7 -9°; C5-C8-O9-C10 -101°; C8-C11-C12-C13 157°; C11-C12-C13-O14 175°; C12-C13-O14-H39 67° | 0.00 |
| 2 | C4-C5-C6-O7 -11°; C5-C8-O9-C10 -106°; C8-C11-C12-C13 82°; C11-C12-C13-O14 -173°; C12-C13-O14-H39 -60°; hydrogen bond O23-H···O24 1.91 Å | 0.95 |
| 3 | C4-C5-C6-O7 105°; C5-C8-O9-C10 -124°; C8-C11-C12-C13 -69°; C11-C12-C13-O14 169°; C12-C13-O14-H39 -35°; hydrogen bond O23-H···O24 1.87 Å | 3.66 |
| 4 | C4-C5-C6-O7 -39°; C5-C8-O9-C10 -118°; C8-C11-C12-C13 -67°; C11-C12-C13-O14 158°; C12-C13-O14-H39 169° | 4.87 |
| 5 | C4-C5-C6-O7 -114°; C5-C8-O9-C10 -123°; C8-C11-C12-C13 166°; C11-C12-C13-O14 144°; C12-C13-O14-H39 -72°; hydrogen bond O14-H···O22 2.14 Å; hydrogen bond O23-H···O24 1.93 Å | 5.74 |